# Conformers (calculated, isolated molecules, atoms numbered as in the SMILES, hydrogens last, from a machine-learned potential, ±0.004 eV)

## COC/C=C/C=C\C=C/c1ccccc1

| conformer | shape | energy above the lowest (eV) |
| --- | --- | --- |
| 1 | C1-O2-C3-C4 179°; O2-C3-C4-C5 0°; C4-C5-C6-C7 178°; C6-C7-C8-C9 173°; C8-C9-C10-C11 144° | 0.000 |
| 2 | C1-O2-C3-C4 -69°; O2-C3-C4-C5 123°; C4-C5-C6-C7 -179°; C6-C7-C8-C9 -172°; C8-C9-C10-C11 39° | 0.001 |
| 3 | C1-O2-C3-C4 70°; O2-C3-C4-C5 -119°; C4-C5-C6-C7 -179°; C6-C7-C8-C9 -175°; C8-C9-C10-C11 -141° | 0.003 |
| 4 | C1-O2-C3-C4 178°; O2-C3-C4-C5 127°; C4-C5-C6-C7 -178°; C6-C7-C8-C9 -173°; C8-C9-C10-C11 39° | 0.017 |
| 5 | C1-O2-C3-C4 75°; O2-C3-C4-C5 116°; C4-C5-C6-C7 -179°; C6-C7-C8-C9 -172°; C8-C9-C10-C11 -143° | 0.067 |

## COC/C=C/C=C\C=C\c1ccccc1

| conformer | shape | energy above the lowest (eV) |
| --- | --- | --- |
| 1 | C1-O2-C3-C4 -180°; O2-C3-C4-C5 1°; C4-C5-C6-C7 -180°; C6-C7-C8-C9 180°; C8-C9-C10-C11 175° | 0.000 |
| 2 | C1-O2-C3-C4 70°; O2-C3-C4-C5 -120°; C4-C5-C6-C7 -180°; C6-C7-C8-C9 179°; C8-C9-C10-C11 172° | 0.005 |
| 3 | C1-O2-C3-C4 177°; O2-C3-C4-C5 125°; C4-C5-C6-C7 179°; C6-C7-C8-C9 -179°; C8-C9-C10-C11 -174° | 0.021 |
| 4 | C1-O2-C3-C4 -80°; O2-C3-C4-C5 -11°; C4-C5-C6-C7 -179°; C6-C7-C8-C9 -180°; C8-C9-C10-C11 -178° | 0.025 |
| 5 | C1-O2-C3-C4 -72°; O2-C3-C4-C5 -113°; C4-C5-C6-C7 179°; C6-C7-C8-C9 -180°; C8-C9-C10-C11 -177° | 0.070 |

## COc1ccc(/C=C/C=C/C=C/B(O)O)cc1

| conformer | shape | energy above the lowest (eV) |
| --- | --- | --- |
| 1 | C1-O2-C3-C4 0°; C5-C6-C7-C8 -174°; C7-C8-C9-C10 -179°; C9-C10-C11-C12 -179°; C11-C12-B13-O14 2° | 0.000 |
| 2 | C1-O2-C3-C4 179°; C5-C6-C7-C8 176°; C7-C8-C9-C10 180°; C9-C10-C11-C12 -180°; C11-C12-B13-O14 2° | 0.008 |
| 3 | C1-O2-C3-C4 0°; C5-C6-C7-C8 3°; C7-C8-C9-C10 -179°; C9-C10-C11-C12 -179°; C11-C12-B13-O14 3° | 0.026 |
| 4 | C1-O2-C3-C4 2°; C5-C6-C7-C8 -176°; C7-C8-C9-C10 -180°; C9-C10-C11-C12 -180°; C11-C12-B13-O14 0° | 0.112 |

## COc1ccc(/C=C/C=C/C=C\B(O)O)cc1

| conformer | shape | energy above the lowest (eV) |
| --- | --- | --- |
| 1 | C1-O2-C3-C4 -1°; C5-C6-C7-C8 -178°; C7-C8-C9-C10 -179°; C9-C10-C11-C12 -180°; C11-C12-B13-O14 179° | 0.000 |
| 2 | C1-O2-C3-C4 0°; C5-C6-C7-C8 -4°; C7-C8-C9-C10 179°; C9-C10-C11-C12 179°; C11-C12-B13-O14 1° | 0.008 |
| 3 | C1-O2-C3-C4 1°; C5-C6-C7-C8 -177°; C7-C8-C9-C10 -179°; C9-C10-C11-C12 -174°; C11-C12-B13-O14 -151° | 0.050 |

## COc1ccc(/C=C/C=C\C=C\B(O)O)cc1

| conformer | shape | energy above the lowest (eV) |
| --- | --- | --- |
| 1 | C1-O2-C3-C4 -1°; C5-C6-C7-C8 179°; C7-C8-C9-C10 180°; C9-C10-C11-C12 -179°; C11-C12-B13-O14 1° | 0.000 |
| 2 | C1-O2-C3-C4 -180°; C5-C6-C7-C8 176°; C7-C8-C9-C10 179°; C9-C10-C11-C12 -180°; C11-C12-B13-O14 -179° | 0.007 |
| 3 | C1-O2-C3-C4 -179°; C5-C6-C7-C8 176°; C7-C8-C9-C10 180°; C9-C10-C11-C12 179°; C11-C12-B13-O14 -3° | 0.039 |

## COc1ccc(/C=C/C=C\C=C/C2CC2)cc1

| conformer | shape | energy above the lowest (eV) |
| --- | --- | --- |
| 1 | C1-O2-C3-C4 180°; C5-C6-C7-C8 -3°; C7-C8-C9-C10 180°; C9-C10-C11-C12 -179°; C11-C12-C13-C14 -146° | 0.000 |
| 2 | C1-O2-C3-C4 180°; C5-C6-C7-C8 1°; C7-C8-C9-C10 -173°; C9-C10-C11-C12 49°; C11-C12-C13-C14 155° | 0.053 |
| 3 | C1-O2-C3-C4 -1°; C5-C6-C7-C8 -9°; C7-C8-C9-C10 172°; C9-C10-C11-C12 -49°; C11-C12-C13-C14 136° | 0.065 |
| 4 | C1-O2-C3-C4 0°; C5-C6-C7-C8 174°; C7-C8-C9-C10 180°; C9-C10-C11-C12 179°; C11-C12-C13-C14 55° | 0.079 |
| 5 | C1-O2-C3-C4 -1°; C5-C6-C7-C8 -16°; C7-C8-C9-C10 177°; C9-C10-C11-C12 179°; C11-C12-C13-C14 85° | 0.092 |